**Calculated electron affinities of radicals (gas phase, 298.15 K, ±0.02 eV)**

radical	anion	electron affinity (eV)
[CH2]C(=O)CC1C=COC1	[CH2-]C(=O)CC1C=COC1	2.041
CC(=O)[CH]C1C=COC1	CC(=O)[CH-]C1C=COC1	1.949
[CH2]C(=O)NC1C=COC1	[CH2-]C(=O)NC1C=COC1	1.700
CC(=O)[N]C1C=COC1	CC(=O)[N-]C1C=COC1	2.879
[CH2]C(=O)OC1C=COC1	[CH2-]C(=O)OC1C=COC1	1.919
N#C[C]1C=COC1	N#C[C-]1C=COC1	1.220
N#C[CH]C1C=COC1	N#C[CH-]C1C=COC1	1.685